Bonds broken and formed, computed (isolated molecules, 298.15 K, bond dissociation enthalpies in kcal/mol, ±0.5 kcal/mol)

CC(C)(C)c1cnccc1O + Cl (hydrogen chloride) → CC(C)(C)Cl + Oc1ccncc1; broken C-C in CC(C)(C)c1cnccc1O 98.3, Cl-H in Cl (hydrogen chloride) 103.0; formed C-Cl in CC(C)(C)Cl 85.4, C-H in Oc1ccncc1 113.8; ΔH 201.3 - 199.2 = 2.1 kcal/mol